# Conformers of CONC(=O)Nc1ccc([N+](=O)[O-])cc1, computed (gas phase, atoms numbered as in the SMILES, hydrogens last, ±0.1 kcal/mol)

conformer: shape | relative energy (kcal/mol)
1: C1-O2-N3-C4 -126°; O2-N3-C4-O5 -162°; N3-C4-N6-C7 175°; C4-N6-C7-C8 175°; C9-C10-N11-O12 1° | 0.00
2: C1-O2-N3-C4 78°; O2-N3-C4-O5 -157°; N3-C4-N6-C7 178°; C4-N6-C7-C8 179°; C9-C10-N11-O12 -1° | 1.70
3: C1-O2-N3-C4 -95°; O2-N3-C4-O5 18°; N3-C4-N6-C7 -175°; C4-N6-C7-C8 -14°; C9-C10-N11-O12 0° | 4.78